Reaction enthalpies from bond strengths, calculated (isolated molecules, 298.15 K, bond dissociation enthalpies in kJ/mol, ±2 kJ/mol)

CN(C)CC=Cc1cccc(Cl)c1 + hydrogen fluoride, F → CN(C)CC=Cc1cccc(F)c1 + hydrogen chloride, Cl
Broken: C-Cl in CN(C)CC=Cc1cccc(Cl)c1 405, F-H in hydrogen fluoride, F 570
Formed: C-F in CN(C)CC=Cc1cccc(F)c1 529, Cl-H in hydrogen chloride, Cl 431
ΔH = 975 - 960 = 15 kJ/mol